Geometry (computed, isolated molecules, Å, at the energy minimum)

C#Cc1cc([Si](C)(C)C)[nH]n1, C8H12N2Si:

Rotational constants (GHz): 2.114, 0.489, 0.453

23
C#Cc1cc([Si](C)(C)C)[nH]n1
C -3.9677 0.1859 -0.9189
N -1.1399 1.1475 0.8542
N -2.4474 1.2650 0.6023
H 1.5122 0.6034 2.5935
C -0.4928 0.2163 0.0993
H 3.2375 0.1583 -1.3243
C 2.1641 0.3494 -1.3660
H 1.1265 -2.5551 -0.2675
H 2.6262 -2.2203 0.5970
H 2.0156 1.4092 -1.5738
H -0.7388 1.7334 1.5637
H -1.3759 -1.0801 -1.4582
C -2.6690 0.3681 -0.3646
H 1.0912 -2.2706 1.4710
Si 1.3361 -0.1447 0.2280
C -5.0495 -0.0012 -1.4185
C 1.5667 -1.9664 0.5384
C 1.9994 0.8646 1.6527
H 1.7559 -0.2148 -2.2054
H 1.8704 1.9351 1.4833
H -6.0063 -0.1553 -1.8509
C -1.4826 -0.3119 -0.7128
H 3.0681 0.6844 1.7774

C=C(C)c1cc(-c2cccs2)n[nH]1, C10H10N2S:

Rotational constants (GHz): 2.270, 0.341, 0.298

23
C=C(C)c1cc(-c2cccs2)n[nH]1
H 2.1463 1.6252 -1.2438
C 0.7184 -0.6926 0.1532
H -2.3289 3.6610 -0.9608
H -1.3485 -2.3786 1.1922
C -0.5239 2.5191 -1.0951
N 1.8324 -0.1659 -0.3532
H 1.0853 3.2760 -2.2599
H -1.3956 0.0317 0.3034
H -1.9707 2.6950 0.4785
C 0.7369 -2.0037 0.7790
C -1.9304 2.7122 -0.6106
C -0.3783 0.1833 -0.0091
C 0.0829 3.4177 -1.8802
C 0.0570 -3.9741 1.8088
H 1.9694 -5.0217 2.0946
C 0.1339 1.2890 -0.6599
C 1.4075 -4.1705 1.7496
N 1.4523 1.0254 -0.8402
H -0.4252 4.3242 -2.1740
C -0.3284 -2.7270 1.2503
S 2.2155 -2.8495 1.0198
H -2.5760 1.9120 -0.9739
H -0.6323 -4.6881 2.2314

C=C(C)c1cc(B(O)O)[nH]n1, C6H9BN2O2:

Rotational constants (GHz): 2.968, 0.564, 0.475

20
C=C(C)c1cc(B(O)O)[nH]n1
H -1.1649 2.1624 -2.3617
H 1.4921 -0.0216 4.6652
H -0.5364 -0.9363 -3.7871
H -2.5507 1.1918 -1.9239
H 2.1843 -2.0757 2.1120
O 2.0802 -1.5780 2.9226
C -0.3230 0.1965 -0.5534
O 1.0218 0.2832 3.8867
N -0.8108 1.1814 0.2104
H -0.5006 1.5983 2.1715
H 1.0685 -1.5026 -0.1405
C -0.2530 -0.8804 -2.7461
H -1.8349 1.0152 -3.5377
C -0.7039 0.1092 -1.9665
C 0.5407 -0.1068 1.4818
N -0.2798 0.9747 1.4159
C 0.5316 -0.6356 0.2039
H 0.4034 -1.6513 -2.3682
B 1.2526 -0.5035 2.8000
C -1.6171 1.1791 -2.4848

C=C(C)c1cc(C(=O)OC)n[nH]1, C8H10N2O2:

Rotational constants (GHz): 2.894, 0.449, 0.391

22
C=C(C)c1cc(C(=O)OC)n[nH]1
C -0.3824 -0.4783 -0.1784
H -2.0641 2.6884 1.8257
H -0.8577 -1.3598 -0.5670
H -4.3485 0.0544 0.6619
O 1.7916 -2.0836 -1.3411
O 3.2493 -0.4674 -0.7789
C 0.9892 -0.1647 -0.2315
H -3.2972 -0.3456 -0.7034
H -3.0915 -1.1780 0.8303
N 1.2524 1.0101 0.3388
C -0.9662 0.5902 0.4716
C -2.7553 1.9257 1.4945
C 2.0316 -1.0108 -0.8401
H 0.0059 2.3276 1.2198
C -3.3347 -0.2161 0.3784
N 0.0589 1.4412 0.7535
C 4.2762 -1.2715 -1.3671
H 5.1905 -0.7012 -1.2531
H 4.0613 -1.4507 -2.4174
H -3.7970 2.0787 1.7345
C -2.3631 0.8372 0.8213
H 4.3506 -2.2259 -0.8523